## Tautomeric equilibria (computed, gas phase, 298.15 K, ±0.016 to 0.04 eV)

tautomer A: tautomer B | ΔH (A to B) (eV) | ΔG (A to B) (eV) | B at equilibrium (%)
NC(S)=Nc1ccc(F)cc1: NC(=S)Nc1ccc(F)cc1 | -0.334 | -0.322 | >99
N=C(S)Nc1ccc(F)cc1: NC(=S)Nc1ccc(F)cc1 | -0.500 | -0.485 | >99
C=C(O)c1ccc2ccc(CC)nc2c1: CCc1ccc2ccc(C(C)=O)cc2n1 | -0.548 | -0.564 | >99
C=C(O)c1ccc2c(c1)NC(=CC)C=C2: CCc1ccc2ccc(C(C)=O)cc2n1 | -1.123 | -1.119 | >99
CC(C)c1ccccc1C(O)=C1CCCCC1B(O)O: CC(C)c1ccccc1C(=O)C1CCCCC1B(O)O | -0.498 | -0.446 | >99
CCC(N=C(O)c1ccccc1)NC(C)=O: CCC(NC(C)=O)NC(=O)c1ccccc1 | -0.332 | -0.372 | >99
C=C(O)NC(CC)N=C(O)c1ccccc1: CCC(NC(C)=O)NC(=O)c1ccccc1 | -1.566 | -1.623 | >99
C=C(O)NC(CC)NC(=O)c1ccccc1: CCC(NC(C)=O)NC(=O)c1ccccc1 | -1.107 | -1.127 | >99
CCC(N=C(C)O)N=C(O)c1ccccc1: CCC(NC(C)=O)NC(=O)c1ccccc1 | -1.020 | -1.081 | >99
C=C(S)C=C(O)OC: COC(=O)C=C(C)S | -1.226 | -1.223 | >99
C=C(S)CC(=O)OC: COC(=O)C=C(C)S | -0.304 | -0.298 | >99
COC(O)=CC(C)=S: COC(=O)C=C(C)S | -0.351 | -0.363 | >99
COC(=O)CC(C)=S: COC(=O)C=C(C)S | -0.221 | -0.197 | >99
COC(O)=CCC(C)C=O: COC(=O)CCC(C)C=O | -1.033 | -1.059 | >99
COC(O)=CCC(C)=CO: COC(=O)CCC(C)C=O | -1.369 | -1.397 | >99
COC(=O)CCC(C)=CO: COC(=O)CCC(C)C=O | -0.182 | -0.218 | >99